**Bonds broken and formed (calculated, gas phase, 298.15 K, bond dissociation enthalpies in kJ/mol, from a machine-learned potential, ±2 kJ/mol)**

COC(=O)C1CC(C(N)=O)C(=O)O1 + Cl -> NCl + COC(=O)C1CC(C=O)C(=O)O1; broken N-C in COC(=O)C1CC(C(N)=O)C(=O)O1 439.3, Cl-H in Cl 431.1; formed N-Cl in NCl 256.4, C-H in COC(=O)C1CC(C=O)C(=O)O1 385.9; ΔH 870.4 - 642.3 = 228.1 kJ/mol